**Isomers (calculated, isolated molecules, 298.15 K)**

C16H24N2O2S (±1.3 kJ/mol):

isomer: enthalpy above the lowest of these (kJ/mol)
Nc1ccc(S(=O)(=O)N[C@@H]2CCC[C@@H]3CCCC[C@H]32)cc1: 0
Nc1ccc(S(=O)(=O)N[C@@H]2CCC[C@H]3CCCC[C@@H]32)cc1: 8
Nc1ccc(S(=O)(=O)N[C@@H]2CCC[C@@H]3CCCC[C@@H]32)cc1: 11
Nc1ccc(S(=O)(=O)N[C@@H]2CCC[C@H]3CCCC[C@H]32)cc1: 35

C4H7NO2Si (±0.8 kJ/mol):

O=CCC(=O)/N=C\[SiH3]: 0
O=CCC(=O)/N=C/[SiH3]: 1

C4H8O4S (±0.8 kJ/mol):

CO[C@@H]1O[C@H]1S(C)(=O)=O: 0
CO[C@@H]1O[C@@H]1S(C)(=O)=O: 11

C11H14O (±0.9 kJ/mol):

COC/C=C/c1cccc(C)c1: 0
COC/C=C\c1cccc(C)c1: 7

C4H9ClN2O3S (±2 kJ/mol):

CS(=O)(=O)CNC(=O)NCCl: 0
CC(=O)NCNS(=O)(=O)CCl: 21
CS(=O)(=O)CNC(=O)[C@@H](N)Cl: 23
CS(=O)(=O)[C@@H](N)C(=O)NCCl: 25
CC(=O)NCS(=O)(=O)NCCl: 26

C12H16FN3O3 (±1.2 kJ/mol):

CC(C)c1cc(C(=O)N[C@@H]2C[C@H](F)N2C(N)=O)co1: 0
CC(C)c1cc(C(=O)N[C@@H]2C[C@@H](F)N2C(N)=O)co1: 9

C8H14N2O3 (±1 kJ/mol):

C[C@@H]1CNCC[C@H]1C(=O)O/C=N\O: 0
C[C@@H]1CNCC[C@@H]1C(=O)O/C=N\O: 2
C[C@@H]1CNCC[C@H]1C(=O)O/C=N/O: 6
C[C@@H]1CNCC[C@@H]1C(=O)O/C=N/O: 8

C7H10O3S (±2 kJ/mol):

COC(=O)CC(=O)/C=C/SC: 0
CS[C@@H](O)/C=C/C(=O)C(C)=O: 42
CCc1cocc1S(C)(=O)=O: 46
COCc1ccc([S@@](C)=O)o1: 164
C#CC/C=C\OCS(C)(=O)=O: 261